Computed isomers (isolated molecules, 298.15 K)

**C12H13F3N2 (±3 kJ/mol)**

{"isomer": "C=C[C@@H](N/C=C/C(F)(F)F)c1ccc(N)cc1", "relative_enthalpy_kj_per_mol": 0.0}
{"isomer": "C=C[C@@H](N/C=C\\c1ccc(N)cc1)C(F)(F)F", "relative_enthalpy_kj_per_mol": 5.3}
{"isomer": "CN(C)/N=C/C=C/c1ccc(C(F)(F)F)cc1", "relative_enthalpy_kj_per_mol": 71.6}

**C8H10O3 (±0.9 kJ/mol)**

{"isomer": "C=C[C@@H](C=O)/C=C\\C(=O)OC", "relative_enthalpy_kj_per_mol": 0.0}
{"isomer": "C=C[C@@H](C=O)/C=C/C(=O)OC", "relative_enthalpy_kj_per_mol": 0.6}

**C17H30N3O2PS (±4 kJ/mol)**

{"isomer": "CP(C)[C@@]1(C(N)=O)S[C@@H]2CCNC[C@@H]2[C@H]1C(=O)NC1CCCCC1", "relative_enthalpy_kj_per_mol": 0.0}
{"isomer": "C[C@@H]([C@@H]1CCCCS1)[C@]1(P(C)C)CCCO[C@H]1OCc1cnn[nH]1", "relative_enthalpy_kj_per_mol": 317.2}

**C7H14N2 (±0.8 kJ/mol)**

{"isomer": "C1CC[C@@H]2CN[C@@H]2NC1", "relative_enthalpy_kj_per_mol": 0.0}
{"isomer": "C1CC[C@@H]2CN[C@H]2NC1", "relative_enthalpy_kj_per_mol": 18.4}

**C8H5N5S2 (±3 kJ/mol)**

{"isomer": "c1nc2cc(Nc3csnn3)ncc2s1", "relative_enthalpy_kj_per_mol": 0.0}
{"isomer": "C=Cc1nc(Nc2cnns2)c(C#N)s1", "relative_enthalpy_kj_per_mol": 110.8}

**C6H8ClN3 (±1.9 kJ/mol)**

{"isomer": "CCc1nc(N)cc(Cl)n1", "relative_enthalpy_kj_per_mol": 0.0}
{"isomer": "NCc1cc(Cl)cc(N)n1", "relative_enthalpy_kj_per_mol": 34.4}
{"isomer": "CN(C)c1nccc(Cl)n1", "relative_enthalpy_kj_per_mol": 65.5}
{"isomer": "Cc1ccnc(Cl)c1NN", "relative_enthalpy_kj_per_mol": 150.8}
{"isomer": "CC(C)c1nncc(Cl)n1", "relative_enthalpy_kj_per_mol": 156.8}
{"isomer": "CC(C)c1cnnnc1Cl", "relative_enthalpy_kj_per_mol": 236.6}

**C8H13F2N (±0.9 kJ/mol)**

{"isomer": "C=C(C)CN(C)/C=C/C(F)F", "relative_enthalpy_kj_per_mol": 0.0}
{"isomer": "C=C(C)CN(C)/C=C\\C(F)F", "relative_enthalpy_kj_per_mol": 19.4}

**C5H7N3O3S (±0.9 kJ/mol)**

{"isomer": "CS(=O)(=O)/C(=N/O)c1cn[nH]c1", "relative_enthalpy_kj_per_mol": 0.0}
{"isomer": "CS(=O)(=O)/C(=N\\O)c1cn[nH]c1", "relative_enthalpy_kj_per_mol": 18.5}